Reaction enthalpies from bond strengths, calculated (isolated molecules, 298.15 K, bond dissociation enthalpies in kcal/mol, from a machine-learned potential, ±0.5 kcal/mol):

C#CCCC(C)OC + Cl -> C#CCCC(Cl)OC + C; broken C-C in C#CCCC(C)OC 86.6, Cl-H in Cl 103.0; formed C-Cl in C#CCCC(Cl)OC 85.1, C-H in C 104.7; ΔH 189.6 - 189.8 = -0.2 kcal/mol

ClC1CCSC1 + C -> CC1(Cl)CCSC1 + [H][H]; broken C-H in ClC1CCSC1 96.5, C-H in C 104.7; formed C-C in CC1(Cl)CCSC1 88.4, H-H in [H][H] 104.1; ΔH 201.2 - 192.5 = 8.7 kcal/mol